**Computed conformers (isolated molecules, atoms numbered as in the SMILES, hydrogens last, from a machine-learned potential, ±0.4 kJ/mol)**

**OB(O)c1c(Cl)c(Cl)cc2nc(/N=N/c3cccnc3)oc12**

conformer: shape | energy above the lowest (kJ/mol)
- 1: H23-O1-B2-O3 -180°; O1-B2-O3-H24 0°; O1-B2-C4-C5 180°; N11-C12-N13-N14 179°; N13-N14-C15-C16 -2° | 0.0
- 2: H23-O1-B2-O3 0°; O1-B2-O3-H24 -176°; O1-B2-C4-C5 159°; N11-C12-N13-N14 179°; N13-N14-C15-C16 1° | 1.2
- 3: H23-O1-B2-O3 180°; O1-B2-O3-H24 -180°; O1-B2-C4-C5 -1°; N11-C12-N13-N14 -179°; N13-N14-C15-C16 -175° | 2.0
- 4: H23-O1-B2-O3 180°; O1-B2-O3-H24 180°; O1-B2-C4-C5 1°; N11-C12-N13-N14 -6°; N13-N14-C15-C16 -2° | 6.3
- 5: H23-O1-B2-O3 0°; O1-B2-O3-H24 179°; O1-B2-C4-C5 3°; N11-C12-N13-N14 -8°; N13-N14-C15-C16 -4° | 8.3

**OB(O)c1c(Cl)c(Cl)cc2nc(/N=N\c3cccnc3)oc12**

- 1: H23-O1-B2-O3 0°; O1-B2-O3-H24 -176°; O1-B2-C4-C5 160°; N11-C12-N13-N14 -59°; N13-N14-C15-C16 134° | 0.0
- 2: H23-O1-B2-O3 0°; O1-B2-O3-H24 -176°; O1-B2-C4-C5 158°; N11-C12-N13-N14 -142°; N13-N14-C15-C16 52° | 0.0
- 3: H23-O1-B2-O3 -178°; O1-B2-O3-H24 -177°; O1-B2-C4-C5 167°; N11-C12-N13-N14 -145°; N13-N14-C15-C16 -133° | 2.4
- 4: H23-O1-B2-O3 180°; O1-B2-O3-H24 -2°; O1-B2-C4-C5 120°; N11-C12-N13-N14 -151°; N13-N14-C15-C16 -140° | 4.5
- 5: H23-O1-B2-O3 -180°; O1-B2-O3-H24 -179°; O1-B2-C4-C5 175°; N11-C12-N13-N14 56°; N13-N14-C15-C16 51° | 4.8

**Cc1cnc(Cl)cc1CNc1cccc2ccccc12**

- 1: C7-C8-C9-N10 -8°; C8-C9-N10-C11 -82°; C9-N10-C11-C12 14° | 0.0
- 2: C7-C8-C9-N10 -105°; C8-C9-N10-C11 178°; C9-N10-C11-C12 10° | 1.3
- 3: C7-C8-C9-N10 -93°; C8-C9-N10-C11 -169°; C9-N10-C11-C12 -13° | 5.4
- 4: C7-C8-C9-N10 130°; C8-C9-N10-C11 -76°; C9-N10-C11-C12 7° | 6.0